## Computed tautomers (isolated molecules, 298.15 K, ±0.3 to 1 kcal/mol)

| tautomer A | tautomer B | ΔH (A to B) (kcal/mol) | ΔG (A to B) (kcal/mol) |
| --- | --- | --- | --- |
| N#CCCC(C#N)C(=O)O | N#CCCC(C#N)=C(O)O | 13.9 | 13.9 |
| CSCOCOC(C)=O | C=C(O)OCOCSC | 25.3 | 26.2 |
| C=CC1CC(C(F)(F)F)C(=O)O1 | C=CC1CC(C(F)(F)F)=C(O)O1 | 20.1 | 19.6 |
| CC(=O)NC1(NC(=O)NC2CCCSCS2)CCc2nc[nH]c21 | C=C(O)NC1(NC(O)=NC2CCCSCS2)CCc2nc[nH]c21 | 40.5 | 41.7 |
| CC(=O)NC1(NC(=O)NC2CCCSCS2)CCc2nc[nH]c21 | CC(=O)NC1(N=C(O)NC2CCCSCS2)CCc2[nH]cnc21 | 17.0 | 16.7 |
| CC(=O)NC1(NC(=O)NC2CCCSCS2)CCc2nc[nH]c21 | CC(O)=NC1(NC(O)=NC2CCCSCS2)CCc2nc[nH]c21 | 34.2 | 34.4 |
| CC(=O)NC1(NC(=O)NC2CCCSCS2)CCc2nc[nH]c21 | CC(O)=NC1(N=C(O)NC2CCCSCS2)CCc2[nH]cnc21 | 28.2 | 29.1 |
| C=C(C)c1cc(-c2ccc(N)cc2)on1 | C=C(C)c1cc(C2=CCC(=N)C=C2)on1 | 27.6 | 27.2 |
| C=C(C)c1cc(-c2ccc(N)cc2)on1 | C=C(C)C1=CC(=C2C=CC(=N)C=C2)ON1 | 40.3 | 40.4 |
| O=C(CCO)OC(=O)CC(F)F | OCC=C(O)OC(O)=CC(F)F | 39.9 | 40.5 |
| O=C(CCO)OC(=O)CC(F)F | O=C(CC(F)F)OC(O)=CCO | 16.6 | 17.0 |
| O=C(CCO)OC(=O)CC(F)F | O=C(CCO)OC(O)=CC(F)F | 17.2 | 17.3 |
| O=C(N[SiH3])NCO | OCNC(O)=N[SiH3] | 15.2 | 15.1 |
| O=C(N[SiH3])NCO | OCN=C(O)N[SiH3] | 15.1 | 15.4 |
| CC(=O)OCNC(=O)c1cccc(O)c1 | CC(=O)OCNC(=O)C1=CC=CC(=O)C1 | 18.3 | 17.7 |
| CC(=O)OCNC(=O)c1cccc(O)c1 | C=C(O)OCNC(=O)C1=CC=CC(=O)C1 | 45.2 | 45.5 |
| CC(=O)OCNC(=O)c1cccc(O)c1 | C=C(O)OCNC(=O)c1cccc(O)c1 | 26.6 | 27.8 |
| CC(=O)OCNC(=O)c1cccc(O)c1 | CC(=O)OCN=C(O)c1cccc(O)c1 | 13.1 | 13.8 |
| CC(=O)OC(C=O)CN(C)C | C=C(O)OC(=CO)CN(C)C | 29.6 | 30.9 |
| CC(=O)OC(C=O)CN(C)C | C=C(O)OC(C=O)CN(C)C | 24.3 | 26.1 |
| COC(=O)CC(=O)NCN(C)C | COC(O)=CC(=O)NCN(C)C | 11.0 | 11.5 |
| COC(=O)CC(=O)NCN(C)C | COC(=O)CC(O)=NCN(C)C | 11.0 | 11.5 |
| COC(=O)CC(=O)NCN(C)C | COC(O)=CC(O)=NCN(C)C | 21.1 | 22.7 |
| COC(=O)CC(=O)NCN(C)C | COC(=O)C=C(O)NCN(C)C | 8.9 | 9.4 |
| COC(=O)COC(=O)C(N)Br | COC(O)=COC(O)=C(N)Br | 51.2 | 51.6 |
| COC(=O)COC(=O)C(N)Br | COC(=O)COC(O)C(=N)Br | 20.6 | 20.7 |
| COC(=O)COC(=O)C(N)Br | COC(O)=COC(O)C(=N)Br | 45.1 | 45.5 |
| COC(=O)COC(=O)C(N)Br | COC(=O)COC(O)=C(N)Br | 27.5 | 27.8 |
| O=c1cc(-c2ccc([N+](=O)[O-])cc2)[nH]c(=O)[nH]1 | O=C1N=C(O)CC(c2ccc([N+](=O)[O-])cc2)=N1 | 28.3 | 27.8 |
| O=c1cc(-c2ccc([N+](=O)[O-])cc2)[nH]c(=O)[nH]1 | O=c1nc(O)cc(-c2ccc([N+](=O)[O-])cc2)[nH]1 | 10.7 | 10.9 |
| O=c1cc(-c2ccc([N+](=O)[O-])cc2)[nH]c(=O)[nH]1 | O=C1CC(c2ccc([N+](=O)[O-])cc2)=NC(=O)N1 | 13.1 | 12.7 |
| O=c1cc(-c2ccc([N+](=O)[O-])cc2)[nH]c(=O)[nH]1 | O=[N+]([O-])c1ccc(-c2cc(O)nc(O)n2)cc1 | 8.8 | 9.2 |